# Computed conformers (gas phase, atoms numbered as in the SMILES, hydrogens last, ±0.004 eV)

## C#CN1CC[C@H](O)CC1=O

conformer: shape, ΔE (eV)
1: C5-C6-O7-H17 -176°, 0.000
2: C5-C6-O7-H17 -179°, 0.025
3: C5-C6-O7-H17 179°, 0.117
4: C5-C6-O7-H17 -175°, 0.125
5: C5-C6-O7-H17 -62°, 0.142

19
C#CN1CC[C@H](O)CC1=O conformer 1, 0.000 eV
C -2.23 1.99 -2.10
C -1.58 1.25 -1.41
N -0.83 0.49 -0.57
C -0.03 1.23 0.42
C 0.49 0.31 1.51
C 1.17 -0.89 0.89
O 2.22 -0.38 0.08
C 0.17 -1.67 0.07
C -0.67 -0.85 -0.88
O -1.22 -1.35 -1.84
H -2.81 2.62 -2.73
H 0.80 1.71 -0.08
H -0.68 1.99 0.85
H -0.33 -0.04 2.15
H 1.19 0.86 2.13
H 1.59 -1.53 1.67
H 2.64 -1.11 -0.38
H 0.65 -2.45 -0.52
H -0.53 -2.18 0.74

19
C#CN1CC[C@H](O)CC1=O conformer 2, 0.025 eV
C -0.69 -3.41 -1.41
C -0.56 -2.30 -0.96
N -0.33 -1.08 -0.42
C 0.97 -0.90 0.24
C 0.99 0.34 1.12
C 0.49 1.53 0.33
O 0.62 2.68 1.15
C -0.96 1.28 -0.07
C -1.23 -0.06 -0.71
O -2.21 -0.25 -1.40
H -0.84 -4.38 -1.81
H 1.74 -0.83 -0.52
H 1.16 -1.79 0.84
H 2.00 0.52 1.46
H 0.35 0.21 1.99
H 1.11 1.64 -0.58
H 0.29 3.44 0.66
H -1.33 2.04 -0.76
H -1.57 1.33 0.84

19
C#CN1CC[C@H](O)CC1=O conformer 3, 0.117 eV
C -1.43 -2.11 -2.72
C -1.10 -1.44 -1.77
N -0.69 -0.72 -0.71
C 0.45 -1.18 0.09
C 1.46 -0.04 0.20
C 0.83 1.21 0.82
O 1.32 1.30 2.16
C -0.70 1.13 0.83
C -1.28 0.50 -0.42
O -2.17 0.97 -1.08
H -1.75 -2.69 -3.55
H 0.88 -2.04 -0.42
H 0.11 -1.50 1.08
H 2.31 -0.34 0.81
H 1.82 0.19 -0.80
H 1.14 2.09 0.26
H 0.95 2.09 2.57
H -0.99 0.50 1.68
H -1.16 2.10 0.95

19
C#CN1CC[C@H](O)CC1=O conformer 4, 0.125 eV
C 1.28 -2.55 2.22
C 0.99 -1.65 1.47
N 0.65 -0.61 0.68
C -0.04 0.55 1.24
C -1.23 0.94 0.37
C -0.90 0.88 -1.13
O -1.66 -0.20 -1.66
C 0.59 0.66 -1.36
C 1.05 -0.59 -0.65
O 1.68 -1.48 -1.17
H 1.54 -3.36 2.85
H -0.36 0.29 2.24
H 0.67 1.38 1.32
H -1.56 1.94 0.66
H -2.05 0.25 0.54
H -1.20 1.81 -1.62
H -1.42 -0.32 -2.58
H 1.15 1.52 -0.99
H 0.81 0.54 -2.42

## O=P(O)(O)c1ccccc1

1: O1-P2-O3-H11 -50°; O1-P2-O4-H12 -27°; O1-P2-C5-C6 -3°, 0.000
2: O1-P2-O3-H11 -15°; O1-P2-O4-H12 14°; O1-P2-C5-C6 -88°, 0.046
3: O1-P2-O3-H11 20°; O1-P2-O4-H12 -178°; O1-P2-C5-C6 -33°, 0.096

17
O=P(O)(O)c1ccccc1 conformer 1, 0.000 eV
O 0.46 -0.05 2.93
P 1.13 -0.20 1.64
O 1.86 -1.57 1.34
O 2.32 0.84 1.43
C 0.06 -0.05 0.22
C -1.31 0.12 0.44
C -2.17 0.25 -0.64
C -1.67 0.22 -1.94
C -0.30 0.05 -2.16
C 0.56 -0.08 -1.08
H 2.45 -1.83 2.05
H 2.17 1.63 1.95
H -1.68 0.15 1.46
H -3.23 0.38 -0.47
H -2.34 0.32 -2.78
H 0.08 0.03 -3.16
H 1.62 -0.21 -1.24

17
O=P(O)(O)c1ccccc1 conformer 2, 0.046 eV
O 1.32 2.07 1.71
P 1.00 1.68 0.33
O 2.29 1.49 -0.58
O 0.10 2.76 -0.42
C 0.10 0.17 0.06
C 0.79 -1.04 -0.08
C 0.09 -2.23 -0.20
C -1.30 -2.22 -0.19
C -1.99 -1.03 -0.05
C -1.29 0.17 0.07
H 3.06 1.87 -0.14
H 0.08 3.58 0.07
H 1.87 -1.04 -0.10
H 0.63 -3.16 -0.32
H -1.84 -3.15 -0.28
H -3.07 -1.02 -0.04
H -1.83 1.10 0.17

17
O=P(O)(O)c1ccccc1 conformer 3, 0.096 eV
O -2.36 1.94 0.00
P -1.48 1.15 0.84
O -0.62 1.96 1.91
O -2.31 0.10 1.70
C -0.22 0.20 -0.00
C -0.53 -0.31 -1.27
C 0.41 -1.07 -1.95
C 1.65 -1.34 -1.38
C 1.96 -0.83 -0.12
C 1.03 -0.06 0.57
H -1.02 2.82 2.08
H -1.77 -0.43 2.29
H -1.49 -0.08 -1.71
H 0.17 -1.46 -2.93
H 2.37 -1.93 -1.91
H 2.93 -1.02 0.32
H 1.28 0.35 1.54

## OCc1cc(O)no1

1: H9-O1-C2-C3 179°; O1-C2-C3-C4 0°; C4-C5-O6-H13 -180°, 0.000
2: H9-O1-C2-C3 -60°; O1-C2-C3-C4 -64°; C4-C5-O6-H13 -180°, 0.000
3: H9-O1-C2-C3 -179°; O1-C2-C3-C4 0°; C4-C5-O6-H13 1°, 0.151
4: H9-O1-C2-C3 -62°; O1-C2-C3-C4 -56°; C4-C5-O6-H13 0°, 0.158

13
OCc1cc(O)no1 conformer 1, 0.000 eV
O -1.49 1.93 0.05
C -1.20 0.91 0.98
C -0.20 0.01 0.36
C 0.42 0.03 -0.84
C 1.25 -1.12 -0.77
O 2.08 -1.53 -1.74
N 1.15 -1.76 0.36
O 0.21 -1.03 1.10
H -2.15 2.51 0.43
H -0.80 1.31 1.91
H -2.09 0.33 1.23
H 0.30 0.73 -1.64
H 2.52 -2.33 -1.43

13
OCc1cc(O)no1 conformer 2, 0.000 eV
O 0.85 -2.50 -0.04
C 0.19 -1.65 0.88
C -0.09 -0.30 0.32
C 0.70 0.72 -0.09
C -0.24 1.68 -0.54
O 0.06 2.89 -1.04
N -1.48 1.29 -0.41
O -1.39 0.01 0.14
H 0.29 -2.60 -0.82
H -0.75 -2.09 1.22
H 0.86 -1.57 1.73
H 1.77 0.79 -0.09
H -0.76 3.33 -1.26

13
OCc1cc(O)no1 conformer 3, 0.151 eV
O 0.71 0.61 -2.15
C 0.01 1.34 -1.16
C -0.17 0.44 0.00
C 0.20 -0.83 0.24
C -0.29 -1.06 1.56
O -0.20 -2.18 2.30
N -0.89 -0.02 2.07
O -0.81 0.96 1.06
H 0.85 1.18 -2.91
H 0.57 2.23 -0.85
H -0.97 1.67 -1.52
H 0.73 -1.50 -0.42
H 0.27 -2.84 1.79

13
OCc1cc(O)no1 conformer 4, 0.158 eV
O 1.63 1.58 1.21
C 1.62 0.90 -0.03
C 0.34 0.19 -0.29
C -0.36 -0.76 0.39
C -1.51 -0.95 -0.42
O -2.54 -1.79 -0.22
N -1.51 -0.20 -1.49
O -0.33 0.53 -1.41
H 0.93 2.24 1.19
H 1.81 1.58 -0.87
H 2.44 0.19 0.02
H -0.10 -1.23 1.32
H -2.40 -2.26 0.60

## C#Cc1cnnc(NC(=O)[C@H]2C[C@](CO)(OC)O2)n1

1: N6-C7-N8-C9 2°; C7-N8-C9-O10 178°; N8-C9-C11-C12 80°; C12-C13-C14-O15 44°; C13-C14-O15-H28 57°; hydrogen bond O15-H···O10 2.10 Å, 0.000
2: N6-C7-N8-C9 -178°; C7-N8-C9-O10 176°; N8-C9-C11-C12 81°; C12-C13-C14-O15 43°; C13-C14-O15-H28 57°; hydrogen bond O15-H···O10 2.08 Å, 0.054
3: N6-C7-N8-C9 -2°; C7-N8-C9-O10 176°; N8-C9-C11-C12 84°; C12-C13-C14-O15 43°; C13-C14-O15-H28 54°; hydrogen bond O15-H···O10 2.08 Å, 0.057
4: N6-C7-N8-C9 177°; C7-N8-C9-O10 0°; N8-C9-C11-C12 -105°; C12-C13-C14-O15 -73°; C13-C14-O15-H28 -58°; hydrogen bond N8-H···O18 2.10 Å, 0.114
5: N6-C7-N8-C9 -162°; C7-N8-C9-O10 -4°; N8-C9-C11-C12 -83°; C12-C13-C14-O15 45°; C13-C14-O15-H28 166°; hydrogen bond N8-H···O15 2.07 Å, 0.142